Deprotonation enthalpies (computed, gas phase, 298.15 K, ±0.5 kcal/mol):

O=C(OCBr)C(O)Cc1ccccc1

ion formed: atom | deprotonation enthalpy (kcal/mol)
O=C(OCBr)[C-](O)Cc1ccccc1: C | 352.8
O=C(OCBr)C([O-])Cc1ccccc1: O | 357.9

O=C(OCBr)C(O)F

O=C(OCBr)C([O-])F: O | 338.3
O=C(OCBr)[C-](O)F: C | 362.0

O=C(OCBr)C(O)S

O=C(OCBr)C(O)[S-]: S | 332.2
O=C(OCBr)[C-](O)S: C | 348.3

O=C(OCBr)C(O)[N+](=O)[O-]

O=C(OCBr)[C-](O)[N+](=O)[O-]: C | 329.5

O=C(OCBr)C(O)c1ccccc1

O=C(OCBr)[C-](O)c1ccccc1: C | 343.2
O=C(OCBr)C([O-])c1ccccc1: O | 357.6

O=C(OCC(F)(F)F)C(O)C(F)(F)F

O=C(OCC(F)(F)F)[C-](O)C(F)(F)F: C | 345.1
O=C(OCC(F)(F)F)C([O-])C(F)(F)F: O | 345.9